# Acidities (computed, isolated molecules, 298.15 K, ±2 kJ/mol)

## CC(=O)CCC(=N)Oc1ccccc1

ion formed,atom,deprotonation enthalpy (kJ/mol)
CC(=O)[CH-]CC(=N)Oc1ccccc1,C,1484.1
[CH2-]C(=O)CCC(=N)Oc1ccccc1,C,1499.1

## CC#CCC(=O)CC(O)c1ccccc1

ion formed,atom,deprotonation enthalpy (kJ/mol)
CC#C[CH-]C(=O)CC(O)c1ccccc1,C,1419.9
CC#CCC(=O)[CH-]C(O)c1ccccc1,C,1464.5
CC#CCC(=O)CC([O-])c1ccccc1,O,1491.9